Calculated vibrations of C1CC[C@@H]2CC[C@@H]3CCSCS[C@H]3N[C@H]2CC1, C14H25NS2 (isolated molecules, harmonic)

Harmonic vibrations (cm^-1): 48, 58, 71, 107, 140, 168, 188, 204, 212, 240, 266, 281, 300, 327, 338, 351, 362, 371, 398, 425, 478, 488, 522, 528, 585, 608, 660, 700, 720, 740, 748, 757, 774, 792, 827, 832, 872, 880, 888, 915, 956, 975, 978, 989, 995, 1025, 1048, 1069, 1080, 1103, 1108, 1121, 1124, 1150, 1170, 1176, 1177, 1184, 1206, 1222, 1229, 1232, 1241, 1251, 1264, 1278, 1300, 1307, 1316, 1323, 1329, 1348, 1358, 1370, 1375, 1382, 1388, 1392, 1394, 1397, 1401, 1406, 1412, 1424, 1426, 1472, 1479, 1486, 1487, 1489, 1495, 1498, 1509, 1513, 1524, 2976, 3008, 3009, 3010, 3015, 3022, 3025, 3029, 3031, 3036, 3040, 3043, 3048, 3051, 3052, 3056, 3063, 3070, 3070, 3076, 3081, 3097, 3103, 3119, 3538
Zero-point energy: 994 kJ/mol
Entropy at 298.15 K (vibrations below 60 cm^-1 counted as 60): 530.6 J/(mol K)
Rotational constants (GHz): 0.696, 0.256, 0.226